**Computed isomers (gas phase, 298.15 K)**

C6H8F3NO (±0.9 kJ/mol)

isomer                 relative enthalpy (kJ/mol)
NC/C=C/C(=O)CC(F)(F)F  0.0
NC/C=C\C(=O)CC(F)(F)F  8.0

C7H7N3 (±1.9 kJ/mol)

isomer               relative enthalpy (kJ/mol)
N#Cc1ccccc1NN        0.0
C=Cc1cc(CC#N)n[nH]1  13.2
CCc1ccc(C#N)nn1      31.7

C12H16O (±2 kJ/mol)

isomer                     relative enthalpy (kJ/mol)
CC[C@@H](CC=O)c1ccc(C)cc1  0.0
CCC[C@@H](C=O)Cc1ccccc1    10.2
C=CCC[C@@H](CO)c1ccccc1    60.2
OC[C@@H](Cc1ccccc1)C1CC1   86.5

C10H8ClNO4 (±3 kJ/mol)

isomer                                         relative enthalpy (kJ/mol)
O=C(O)/C=N/OC(=O)Cc1ccc(Cl)cc1                 0.0
OCOc1cc(Cl)cc(Oc2cnco2)c1                      34.9
O=CCOC(=O)c1c(Cl)cccc1/C=N/O                   78.4
O=C1OC[C@@H]([N+](=O)[O-])[C@@H]1c1ccc(Cl)cc1  131.7
O=C(/C=C/c1ccc(Cl)cc1)OC[N+](=O)[O-]           172.2
O=C(Cc1ccc(Cl)cc1)C(=O)C[N+](=O)[O-]           194.6
O=C(Cl)/C=C/[C@@H](O)c1ccc([N+](=O)[O-])cc1    198.2
O=C(/C=C/[C@@H](O)Cl)c1ccc([N+](=O)[O-])cc1    214.2

C20H20N2O2 (±1.4 kJ/mol)

isomer                                                 relative enthalpy (kJ/mol)
O=C([C@@H]1CCO[C@@H](/C=C\c2[nH]cc3ccccc23)C1)n1cccc1  0.0
O=C([C@@H]1CCO[C@H](/C=C\c2[nH]cc3ccccc23)C1)n1cccc1   7.6
O=C([C@@H]1CCO[C@H](/C=C/c2[nH]cc3ccccc23)C1)n1cccc1   11.6
O=C([C@@H]1CCO[C@@H](/C=C/c2[nH]cc3ccccc23)C1)n1cccc1  14.2

C9H11N3O2 (±1 kJ/mol)

isomer                              relative enthalpy (kJ/mol)
O=Cc1nc2c([nH]1)C[C@@H](/C=N/O)CC2  0.0
O=Cc1nc2c([nH]1)C[C@@H](/C=N\O)CC2  2.6

C4H3ClN2O2 (±1.7 kJ/mol)

isomer                      relative enthalpy (kJ/mol)
O=C(O)c1cnc(Cl)[nH]1        0.0
CC(=O)c1nnoc1Cl             254.9
O=[N+]([O-])c1cc(Cl)c[nH]1  343.7

C10H14N2 (±0.9 kJ/mol)

isomer                                  relative enthalpy (kJ/mol)
N#C[C@@H]1N[C@@H]2CCC[C@@]23CC[C@@H]13  0.0
N#C[C@@H]1N[C@@H]2CCC[C@]23CC[C@H]13    45.6
N#C[C@@H]1N[C@@H]2CCC[C@@]23CC[C@H]13   108.1
N#C[C@@H]1N[C@@H]2CCC[C@]23CC[C@@H]13   297.6